# Bond strengths (computed, isolated molecules, 298.15 K, from a machine-learned potential, ±0.6 kcal/mol)

## Nc1ccc(CN(C=O)CC(=O)O)cc1

{"bond": "C-N", "radicals_formed": "[NH2] + O=CN(CC(=O)O)Cc1cc[c]cc1", "bond_dissociation_enthalpy_kcal_per_mol": 104.6}
{"bond": "C-C", "radicals_formed": "Nc1cc[c]cc1 + [CH2]N(C=O)CC(=O)O", "bond_dissociation_enthalpy_kcal_per_mol": 99.6}
{"bond": "C-N", "radicals_formed": "[CH2]c1ccc(N)cc1 + O=C[N]CC(=O)O", "bond_dissociation_enthalpy_kcal_per_mol": 82.9}
{"bond": "C-N", "radicals_formed": "Nc1ccc(C[N]CC(=O)O)cc1 + [CH]=O", "bond_dissociation_enthalpy_kcal_per_mol": 94.4}
{"bond": "C-N", "radicals_formed": "Nc1ccc(C[N]C=O)cc1 + [CH2]C(=O)O", "bond_dissociation_enthalpy_kcal_per_mol": 89.4}
{"bond": "C-C", "radicals_formed": "[CH2]N(C=O)Cc1ccc(N)cc1 + O=[C]O", "bond_dissociation_enthalpy_kcal_per_mol": 85.3}
{"bond": "C-O", "radicals_formed": "Nc1ccc(CN(C=O)C[C]=O)cc1 + [OH]", "bond_dissociation_enthalpy_kcal_per_mol": 109.1}
{"bond": "N-H", "radicals_formed": "[NH]c1ccc(CN(C=O)CC(=O)O)cc1 + [H]", "bond_dissociation_enthalpy_kcal_per_mol": 91.3}
{"bond": "C-H", "radicals_formed": "Nc1[c]cc(CN(C=O)CC(=O)O)cc1 + [H]", "bond_dissociation_enthalpy_kcal_per_mol": 113.3}
{"bond": "C-H", "radicals_formed": "Nc1c[c]c(CN(C=O)CC(=O)O)cc1 + [H]", "bond_dissociation_enthalpy_kcal_per_mol": 112.7}
{"bond": "C-H", "radicals_formed": "Nc1ccc([CH]N(C=O)CC(=O)O)cc1 + [H]", "bond_dissociation_enthalpy_kcal_per_mol": 86.9}
{"bond": "C-H", "radicals_formed": "Nc1ccc(CN([C]=O)CC(=O)O)cc1 + [H]", "bond_dissociation_enthalpy_kcal_per_mol": 94.8}
{"bond": "C-H", "radicals_formed": "Nc1ccc(CN([CH]C(=O)O)C=O)cc1 + [H]", "bond_dissociation_enthalpy_kcal_per_mol": 87.0}
{"bond": "O-H", "radicals_formed": "Nc1ccc(CN(C=O)CC([O])=O)cc1 + [H]", "bond_dissociation_enthalpy_kcal_per_mol": 110.4}

## O=CCN(C=O)COc1ccccc1

{"bond": "C-C", "radicals_formed": "[CH]=O + [CH2]N(C=O)COc1ccccc1", "bond_dissociation_enthalpy_kcal_per_mol": 76.4}
{"bond": "C-N", "radicals_formed": "[CH2]C=O + O=C[N]COc1ccccc1", "bond_dissociation_enthalpy_kcal_per_mol": 87.4}
{"bond": "C-N", "radicals_formed": "O=CC[N]COc1ccccc1 + [CH]=O", "bond_dissociation_enthalpy_kcal_per_mol": 95.6}
{"bond": "C-N", "radicals_formed": "O=CC[N]C=O + [CH2]Oc1ccccc1", "bond_dissociation_enthalpy_kcal_per_mol": 94.7}
{"bond": "C-O", "radicals_formed": "[CH2]N(C=O)CC=O + [O]c1ccccc1", "bond_dissociation_enthalpy_kcal_per_mol": 63.6}
{"bond": "C-O", "radicals_formed": "[O]CN(C=O)CC=O + [c]1ccccc1", "bond_dissociation_enthalpy_kcal_per_mol": 101.0}
{"bond": "C-H", "radicals_formed": "O=[C]CN(C=O)COc1ccccc1 + [H]", "bond_dissociation_enthalpy_kcal_per_mol": 89.7}
{"bond": "C-H", "radicals_formed": "O=C[CH]N(C=O)COc1ccccc1 + [H]", "bond_dissociation_enthalpy_kcal_per_mol": 84.0}
{"bond": "C-H", "radicals_formed": "O=[C]N(CC=O)COc1ccccc1 + [H]", "bond_dissociation_enthalpy_kcal_per_mol": 94.6}
{"bond": "C-H", "radicals_formed": "O=CCN([CH]Oc1ccccc1)C=O + [H]", "bond_dissociation_enthalpy_kcal_per_mol": 96.2}
{"bond": "C-H", "radicals_formed": "O=CCN(C=O)COc1[c]cccc1 + [H]", "bond_dissociation_enthalpy_kcal_per_mol": 112.5}
{"bond": "C-H", "radicals_formed": "O=CCN(C=O)COc1c[c]ccc1 + [H]", "bond_dissociation_enthalpy_kcal_per_mol": 112.7}
{"bond": "C-H", "radicals_formed": "O=CCN(C=O)COc1cc[c]cc1 + [H]", "bond_dissociation_enthalpy_kcal_per_mol": 113.7}

## O=CN(CB(O)O)Cc1ccccc1

{"bond": "C-N", "radicals_formed": "[CH]=O + OB(O)C[N]Cc1ccccc1", "bond_dissociation_enthalpy_kcal_per_mol": 95.8}
{"bond": "C-N", "radicals_formed": "O=C[N]Cc1ccccc1 + [CH2]B(O)O", "bond_dissociation_enthalpy_kcal_per_mol": 92.6}
{"bond": "C-B", "radicals_formed": "[CH2]N(C=O)Cc1ccccc1 + O[B]O", "bond_dissociation_enthalpy_kcal_per_mol": 99.7}
{"bond": "B-O", "radicals_formed": "O=CN(C[B]O)Cc1ccccc1 + [OH]", "bond_dissociation_enthalpy_kcal_per_mol": 152.9}
{"bond": "C-N", "radicals_formed": "O=C[N]CB(O)O + [CH2]c1ccccc1", "bond_dissociation_enthalpy_kcal_per_mol": 79.2}
{"bond": "C-C", "radicals_formed": "[CH2]N(C=O)CB(O)O + [c]1ccccc1", "bond_dissociation_enthalpy_kcal_per_mol": 96.7}
{"bond": "C-H", "radicals_formed": "O=[C]N(CB(O)O)Cc1ccccc1 + [H]", "bond_dissociation_enthalpy_kcal_per_mol": 96.1}
{"bond": "C-H", "radicals_formed": "O=CN([CH]B(O)O)Cc1ccccc1 + [H]", "bond_dissociation_enthalpy_kcal_per_mol": 87.5}
{"bond": "O-H", "radicals_formed": "[O]B(O)CN(C=O)Cc1ccccc1 + [H]", "bond_dissociation_enthalpy_kcal_per_mol": 115.9}
{"bond": "C-H", "radicals_formed": "O=CN([CH]c1ccccc1)CB(O)O + [H]", "bond_dissociation_enthalpy_kcal_per_mol": 86.5}
{"bond": "C-H", "radicals_formed": "O=CN(CB(O)O)Cc1[c]cccc1 + [H]", "bond_dissociation_enthalpy_kcal_per_mol": 112.8}
{"bond": "C-H", "radicals_formed": "O=CN(CB(O)O)Cc1c[c]ccc1 + [H]", "bond_dissociation_enthalpy_kcal_per_mol": 112.8}
{"bond": "C-H", "radicals_formed": "O=CN(CB(O)O)Cc1cc[c]cc1 + [H]", "bond_dissociation_enthalpy_kcal_per_mol": 113.1}